Binding of pairs of molecules, calculated (gas phase, best geometry found, against the relaxed molecules far apart, machine-learned potential, ±0.004 eV)

pair	interaction energy (eV)
O[C@@H](S)C1CC1 with methyl formate, COC=O	-0.274
O=CC1CCC1 with 2-pyridone, O=c1cccc[nH]1	-0.450
hydrogen chloride, Cl with fluorine, FF	-0.031
formaldehyde, C=O with naphthalene, c1ccc2ccccc2c1	-0.172
methane, C with phenol, Oc1ccccc1	-0.069
naphthalene, c1ccc2ccccc2c1 with hydrogen, [H][H]	-0.045
C#CC#N with thiophene, c1ccsc1	-0.173
C[SiH2]CC(=O)O with fluoroform, FC(F)F	-0.293
C=C(C)C(N)=O with ethylene, C=C	-0.159
OC/C=C/P with dimethyl sulfide, CSC	-0.271
fluoromethane, CF with hydrogen, [H][H]	-0.029
N[C@@H](Br)C(=O)O with acetone, CC(C)=O	-0.461